# Calculated heats of reaction (gas phase, 298.15 K, ±0.5 to 1.2 kcal/mol)

{"reaction": "CP[N+](=O)[O-] + ClCl (chlorine) ⇌ O=[N+]([O-])PCCl + Cl (hydrogen chloride)", "type": "chlorination of a saturated carbon", "delta_h_kcal_per_mol": -23.3, "gibbs_energy_of_reaction_kcal_per_mol": -22.9}
{"reaction": "N#Cc1cccc(C(=O)CC=O)c1 + O (water) ⇌ NC(=O)c1cccc(C(=O)CC=O)c1", "type": "addition of water to the C≡N bond", "delta_h_kcal_per_mol": -19.9, "gibbs_energy_of_reaction_kcal_per_mol": -8.2}
{"reaction": "N#Cc1cccc(C(=O)CC=O)c1 + C#N (hydrogen cyanide) ⇌ N#Cc1cccc(C(O)(C#N)CC=O)c1", "type": "addition of hydrogen cyanide to the carbonyl group", "delta_h_kcal_per_mol": -10.2, "gibbs_energy_of_reaction_kcal_per_mol": 1.7}
{"reaction": "N#Cc1cccc(C(=O)CC=O)c1 + CN (methylamine) ⇌ CN=CCC(=O)c1cccc(C#N)c1 + O (water)", "type": "imine formation with methylamine", "delta_h_kcal_per_mol": -7.0, "gibbs_energy_of_reaction_kcal_per_mol": -5.3}
{"reaction": "N#Cc1cccc(C(=O)CC=O)c1 + ClCl (chlorine) ⇌ N#Cc1cc(C(=O)CC=O)ccc1Cl + Cl (hydrogen chloride)", "type": "chlorination of the aromatic ring", "delta_h_kcal_per_mol": -27.1, "gibbs_energy_of_reaction_kcal_per_mol": -26.6}
{"reaction": "C=Cc1ncccc1[N+](=O)[O-] + O (water) ⇌ CC(O)c1ncccc1[N+](=O)[O-]", "type": "addition of water to the C=C bond", "delta_h_kcal_per_mol": -12.0, "gibbs_energy_of_reaction_kcal_per_mol": -0.2}
{"reaction": "C=Cc1ncccc1[N+](=O)[O-] + Cl (hydrogen chloride) ⇌ CC(Cl)c1ncccc1[N+](=O)[O-]", "type": "addition of hydrogen chloride to the C=C bond", "delta_h_kcal_per_mol": -13.4, "gibbs_energy_of_reaction_kcal_per_mol": -2.5}
{"reaction": "C=Cc1ncccc1[N+](=O)[O-] + O[N+](=O)[O-] (nitric acid) ⇌ C=Cc1nccc([N+](=O)[O-])c1[N+](=O)[O-] + O (water)", "type": "nitration of the aromatic ring with nitric acid", "delta_h_kcal_per_mol": -20.1, "gibbs_energy_of_reaction_kcal_per_mol": -18.7}
{"reaction": "C=Cc1ncccc1[N+](=O)[O-] + Br (hydrogen bromide) ⇌ CC(Br)c1ncccc1[N+](=O)[O-]", "type": "addition of hydrogen bromide to the C=C bond", "delta_h_kcal_per_mol": -15.9, "gibbs_energy_of_reaction_kcal_per_mol": -4.8}
{"reaction": "CC(=O)NC1NC1Oc1ccccc1 + ClCl (chlorine) ⇌ CC(=O)NC1(Cl)NC1Oc1ccccc1 + Cl (hydrogen chloride)", "type": "chlorination of a saturated carbon", "delta_h_kcal_per_mol": -27.9, "gibbs_energy_of_reaction_kcal_per_mol": -27.0}
{"reaction": "CC(=O)NC1NC1Oc1ccccc1 + O[N+](=O)[O-] (nitric acid) ⇌ CC(=O)NC1NC1Oc1cccc([N+](=O)[O-])c1 + O (water)", "type": "nitration of the aromatic ring with nitric acid", "delta_h_kcal_per_mol": -29.9, "gibbs_energy_of_reaction_kcal_per_mol": -28.2}
{"reaction": "CC(=O)NC1NC1Oc1ccccc1 + C (methane) ⇌ CC (ethane) + O=CNC1NC1Oc1ccccc1", "type": "exchange of groups with methane", "delta_h_kcal_per_mol": 9.1, "gibbs_energy_of_reaction_kcal_per_mol": 8.9}
{"reaction": "CC(=O)NC1NC1Oc1ccccc1 + O[N+](=O)[O-] (nitric acid) ⇌ CC(=O)NC1NC1Oc1ccccc1[N+](=O)[O-] + O (water)", "type": "nitration of the aromatic ring with nitric acid", "delta_h_kcal_per_mol": -25.7, "gibbs_energy_of_reaction_kcal_per_mol": -24.0}
{"reaction": "NC(=O)c1cccc(OCO)c1 + ClCl (chlorine) ⇌ NC(=O)c1cc(Cl)cc(OCO)c1 + Cl (hydrogen chloride)", "type": "chlorination of the aromatic ring", "delta_h_kcal_per_mol": -28.8, "gibbs_energy_of_reaction_kcal_per_mol": -28.3}
{"reaction": "NC(=O)c1cccc(OCO)c1 ⇌ NC(=O)c1cccc(OC=O)c1 + [H][H] (hydrogen)", "type": "loss of hydrogen from the alcohol", "delta_h_kcal_per_mol": 7.6, "gibbs_energy_of_reaction_kcal_per_mol": -1.1}
{"reaction": "NC(=O)c1cccc(OCO)c1 + O[N+](=O)[O-] (nitric acid) ⇌ NC(=O)c1ccc([N+](=O)[O-])c(OCO)c1 + O (water)", "type": "nitration of the aromatic ring with nitric acid", "delta_h_kcal_per_mol": -24.7, "gibbs_energy_of_reaction_kcal_per_mol": -23.1}
{"reaction": "NC(=O)c1cccc(OCO)c1 + ClCl (chlorine) ⇌ NC(=O)c1cccc(OC(O)Cl)c1 + Cl (hydrogen chloride)", "type": "chlorination of a saturated carbon", "delta_h_kcal_per_mol": -31.9, "gibbs_energy_of_reaction_kcal_per_mol": -31.3}
{"reaction": "CCC(N)C(=O)NCC(N)=O + C (methane) ⇌ CCC(C)N + NC(=O)CNC=O", "type": "exchange of groups with methane", "delta_h_kcal_per_mol": 11.2, "gibbs_energy_of_reaction_kcal_per_mol": 8.6}
{"reaction": "CCC(N)C(=O)NCC(N)=O + O (water) ⇌ CCC(N)C(=O)O + NCC(N)=O", "type": "hydrolysis of the C(=O)-N bond", "delta_h_kcal_per_mol": 8.7, "gibbs_energy_of_reaction_kcal_per_mol": 6.0}
{"reaction": "CCC(N)C(=O)NCC(N)=O + ClCl (chlorine) ⇌ CCC(N)(Cl)C(=O)NCC(N)=O + Cl (hydrogen chloride)", "type": "chlorination of a saturated carbon", "delta_h_kcal_per_mol": -30.9, "gibbs_energy_of_reaction_kcal_per_mol": -29.9}
{"reaction": "CCC(N)C(=O)NCC(N)=O + C (methane) ⇌ CCC (propane) + NCC(=O)NCC(N)=O", "type": "exchange of groups with methane", "delta_h_kcal_per_mol": 5.8, "gibbs_energy_of_reaction_kcal_per_mol": 3.6}
{"reaction": "C=Cc1nc(NC(=O)C2CCOCC2)c2nn[nH]c2c1CBr + ClCl (chlorine) ⇌ C=Cc1nc(NC(=O)C2(Cl)CCOCC2)c2nn[nH]c2c1CBr + Cl (hydrogen chloride)", "type": "chlorination of a saturated carbon", "delta_h_kcal_per_mol": -28.2, "gibbs_energy_of_reaction_kcal_per_mol": -27.3}
{"reaction": "C=Cc1nc(NC(=O)C2CCOCC2)c2nn[nH]c2c1CBr + ClCl (chlorine) ⇌ C=Cc1nc(NC(=O)C2CCOC(Cl)C2)c2nn[nH]c2c1CBr + Cl (hydrogen chloride)", "type": "chlorination of a saturated carbon", "delta_h_kcal_per_mol": -33.3, "gibbs_energy_of_reaction_kcal_per_mol": -32.2}
{"reaction": "C=Cc1nc(NC(=O)C2CCOCC2)c2nn[nH]c2c1CBr + O (water) ⇌ CC(O)c1nc(NC(=O)C2CCOCC2)c2nn[nH]c2c1CBr", "type": "addition of water to the C=C bond", "delta_h_kcal_per_mol": -8.6, "gibbs_energy_of_reaction_kcal_per_mol": 2.8}
{"reaction": "C=Cc1nc(NC(=O)C2CCOCC2)c2nn[nH]c2c1CBr + Cl (hydrogen chloride) ⇌ O=C(Nc1nc(CCCl)c(CBr)c2[nH]nnc12)C1CCOCC1", "type": "addition of hydrogen chloride to the C=C bond", "delta_h_kcal_per_mol": -9.5, "gibbs_energy_of_reaction_kcal_per_mol": 1.2}
{"reaction": "CC(OO)c1ccco1 + ClCl (chlorine) ⇌ CC(OO)c1occc1Cl + Cl (hydrogen chloride)", "type": "chlorination of the aromatic ring", "delta_h_kcal_per_mol": -26.1, "gibbs_energy_of_reaction_kcal_per_mol": -25.6}
{"reaction": "CC(OO)c1ccco1 + CSC (dimethyl sulfide) ⇌ CC(O)c1ccco1 + CS(C)=O (dimethyl sulfoxide)", "type": "oxidation of dimethyl sulfide by the hydroperoxide", "delta_h_kcal_per_mol": -45.0, "gibbs_energy_of_reaction_kcal_per_mol": -44.6}
{"reaction": "CC(OO)c1ccco1 ⇌ CC(=O)c1ccco1 (2-acetylfuran) + O (water)", "type": "loss of water from the hydroperoxide", "delta_h_kcal_per_mol": -63.7, "gibbs_energy_of_reaction_kcal_per_mol": -74.7}
{"reaction": "CC(OO)c1ccco1 + C (methane) ⇌ CCOO + Cc1ccco1 (2-methylfuran)", "type": "exchange of groups with methane", "delta_h_kcal_per_mol": 4.5, "gibbs_energy_of_reaction_kcal_per_mol": 1.9}